Calculated conformers (isolated molecules, atoms numbered as in the SMILES, hydrogens last, machine-learned potential, ±0.004 eV)

CC(C)(C)CN(C=O)CN

{"conformer": "1", "shape": "C1-C2-C5-N6 -178°; C2-C5-N6-C7 -96°; C5-N6-C7-O8 -177°; C5-N6-C9-N10 106°; N6-C9-N10-H25 -59°", "delta_e_ev": 0.000}
{"conformer": "2", "shape": "C1-C2-C5-N6 -60°; C2-C5-N6-C7 -98°; C5-N6-C7-O8 6°; C5-N6-C9-N10 72°; N6-C9-N10-H25 -64°", "delta_e_ev": 0.017}
{"conformer": "3", "shape": "C1-C2-C5-N6 -62°; C2-C5-N6-C7 97°; C5-N6-C7-O8 -7°; C5-N6-C9-N10 -65°; N6-C9-N10-H25 -75°", "delta_e_ev": 0.045}
{"conformer": "4", "shape": "C1-C2-C5-N6 50°; C2-C5-N6-C7 -104°; C5-N6-C7-O8 8°; C5-N6-C9-N10 -114°; N6-C9-N10-H25 -66°", "delta_e_ev": 0.111}
{"conformer": "5", "shape": "C1-C2-C5-N6 -179°; C2-C5-N6-C7 -99°; C5-N6-C7-O8 8°; C5-N6-C9-N10 85°; N6-C9-N10-H25 175°", "delta_e_ev": 0.115}

CC(=O)NC[C@H](C=O)C(F)F

{"conformer": "1", "shape": "C1-C2-N4-C5 -173°; C2-N4-C5-C6 88°; N4-C5-C6-C7 65°; C5-C6-C7-O8 4°; C5-C6-C9-F10 80°", "delta_e_ev": 0.000}
{"conformer": "2", "shape": "C1-C2-N4-C5 176°; C2-N4-C5-C6 -76°; N4-C5-C6-C7 -69°; C5-C6-C7-O8 7°; C5-C6-C9-F10 -177°", "delta_e_ev": 0.017}

CC[C@]1(COC)C[C@H](/C(=C/COc2nnns2)C(C)(C)C)C[C@H]1C

{"conformer": "1", "shape": "C1-C2-C3-C4 60°; C2-C3-C4-O5 176°; C3-C4-O5-C6 179°; C7-C8-C9-C10 -67°; C9-C10-C11-O12 127°", "delta_e_ev": 0.000}
{"conformer": "2", "shape": "C1-C2-C3-C4 -173°; C2-C3-C4-O5 -63°; C3-C4-O5-C6 179°; C7-C8-C9-C10 -101°; C9-C10-C11-O12 -93°", "delta_e_ev": 0.034}
{"conformer": "3", "shape": "C1-C2-C3-C4 -56°; C2-C3-C4-O5 -53°; C3-C4-O5-C6 179°; C7-C8-C9-C10 -14°; C9-C10-C11-O12 150°", "delta_e_ev": 0.075}
{"conformer": "4", "shape": "C1-C2-C3-C4 -55°; C2-C3-C4-O5 -165°; C3-C4-O5-C6 180°; C7-C8-C9-C10 -104°; C9-C10-C11-O12 -153°", "delta_e_ev": 0.077}
{"conformer": "5", "shape": "C1-C2-C3-C4 -55°; C2-C3-C4-O5 -54°; C3-C4-O5-C6 -178°; C7-C8-C9-C10 -104°; C9-C10-C11-O12 -141°", "delta_e_ev": 0.102}

CSC/C=C/c1cccc(C(C)=O)c1

{"conformer": "1", "shape": "C1-S2-C3-C4 -67°; S2-C3-C4-C5 111°; C4-C5-C6-C7 11°; C9-C10-C11-C12 1°", "delta_e_ev": 0.000}
{"conformer": "2", "shape": "C1-S2-C3-C4 -68°; S2-C3-C4-C5 112°; C4-C5-C6-C7 -165°; C9-C10-C11-C12 -179°", "delta_e_ev": 0.006}
{"conformer": "3", "shape": "C1-S2-C3-C4 67°; S2-C3-C4-C5 -111°; C4-C5-C6-C7 175°; C9-C10-C11-C12 179°", "delta_e_ev": 0.006}
{"conformer": "4", "shape": "C1-S2-C3-C4 -66°; S2-C3-C4-C5 111°; C4-C5-C6-C7 -169°; C9-C10-C11-C12 1°", "delta_e_ev": 0.007}
{"conformer": "5", "shape": "C1-S2-C3-C4 66°; S2-C3-C4-C5 -113°; C4-C5-C6-C7 -172°; C9-C10-C11-C12 3°", "delta_e_ev": 0.008}